Computed isomers of C3H7NO3 (isolated molecules, 298.15 K, ±0.3 kcal/mol)

{"isomer": "N[C@@H](CO)C(=O)O", "delta_h_relative_to_the_lowest_isomer_listed_kcal_per_mol": 0.0}
{"isomer": "O=C(O)CNCO", "delta_h_relative_to_the_lowest_isomer_listed_kcal_per_mol": 3.7}
{"isomer": "CO[C@@H](N)C(=O)O", "delta_h_relative_to_the_lowest_isomer_listed_kcal_per_mol": 10.1}
{"isomer": "CONCC(=O)O", "delta_h_relative_to_the_lowest_isomer_listed_kcal_per_mol": 44.2}